Heats of reaction, calculated (isolated molecules, 298.15 K, from a machine-learned potential, ±0.5 kcal/mol)

| reaction | type | reaction enthalpy (kcal/mol) |
| --- | --- | --- |
| BCCC(=O)O + ClCl -> BCC(Cl)C(=O)O + Cl | chlorination of a saturated carbon | -26.9 |
| BCCC(=O)O -> BCC + O=C=O | loss of carbon dioxide | -7.1 |
| BCCC(=O)O + CO -> BCCC(=O)OC + O | esterification with methanol | -4.9 |
| BCCC(=O)O + CN -> BCCC(=O)NC + O | condensation of the acid with methylamine | -7.1 |